## Calculated conformers of CC(=O)CCC(N)(N)O (isolated molecules, atoms numbered as in the SMILES, hydrogens last, ±0.1 kcal/mol)

conformer  shape                                                                                                                        relative energy (kcal/mol)
1          C1-C2-C4-C5 150°; C2-C4-C5-C6 -80°; C4-C5-C6-N7 -70°; C5-C6-N7-H17 70°; C5-C6-N8-H19 178°                                    0.00
2          C1-C2-C4-C5 -168°; C2-C4-C5-C6 -87°; C4-C5-C6-N7 -63°; C5-C6-N7-H17 -91°; C5-C6-N8-H19 -59°; hydrogen bond O9-H···O3 1.91 Å  0.17
3          C1-C2-C4-C5 -179°; C2-C4-C5-C6 -87°; C4-C5-C6-N7 -62°; C5-C6-N7-H17 -65°; C5-C6-N8-H19 40°                                   0.35
4          C1-C2-C4-C5 74°; C2-C4-C5-C6 51°; C4-C5-C6-N7 163°; C5-C6-N7-H17 177°; C5-C6-N8-H19 68°                                      0.48
5          C1-C2-C4-C5 165°; C2-C4-C5-C6 -62°; C4-C5-C6-N7 94°; C5-C6-N7-H17 74°; C5-C6-N8-H19 -178°; hydrogen bond N7-H···O3 2.08 Å    0.73